Conformers of O=C(c1cccnc1)c1cncs1 (computed, isolated molecules, atoms numbered as in the SMILES, hydrogens last, machine-learned potential, ±0.1 kcal/mol):

conformer: shape | relative energy (kcal/mol)
- 1: O1-C2-C3-C4 -30°; O1-C2-C9-C10 161° | 0.00
- 2: O1-C2-C3-C4 145°; O1-C2-C9-C10 160° | 0.44
- 3: O1-C2-C3-C4 -30°; O1-C2-C9-C10 -17° | 1.44
- 4: O1-C2-C3-C4 -145°; O1-C2-C9-C10 16° | 1.87